Conformers (computed, gas phase, atoms numbered as in the SMILES, hydrogens last, ±0.4 kJ/mol):

NNCNc1ccnnc1:

conformer: shape, ΔE (kJ/mol)
1: H11-N1-N2-C3 -149°; N1-N2-C3-N4 -54°; N2-C3-N4-C5 -61°; C3-N4-C5-C6 158°, 0.00
2: H11-N1-N2-C3 85°; N1-N2-C3-N4 52°; N2-C3-N4-C5 83°; C3-N4-C5-C6 -10°, 3.38
3: H11-N1-N2-C3 34°; N1-N2-C3-N4 -52°; N2-C3-N4-C5 109°; C3-N4-C5-C6 -17°, 6.18
4: H11-N1-N2-C3 34°; N1-N2-C3-N4 -52°; N2-C3-N4-C5 111°; C3-N4-C5-C6 162°, 8.67
5: H11-N1-N2-C3 32°; N1-N2-C3-N4 -173°; N2-C3-N4-C5 73°; C3-N4-C5-C6 18°, 9.69

19
NNCNc1ccnnc1 conformer 1, 0.00 kJ/mol
N -0.17 0.51 2.61
N -0.26 -0.82 2.09
C 0.91 -1.12 1.30
N 1.22 -0.18 0.23
C 0.34 0.03 -0.81
C 0.37 1.18 -1.58
C -0.53 1.28 -2.62
N -1.43 0.35 -2.94
N -1.46 -0.76 -2.21
C -0.62 -0.92 -1.19
H -0.66 0.53 3.49
H -0.63 1.17 1.99
H -1.10 -0.94 1.54
H 1.77 -1.12 1.97
H 0.79 -2.12 0.89
H 1.69 0.65 0.54
H 1.07 1.98 -1.37
H -0.55 2.16 -3.25
H -0.73 -1.86 -0.67

19
NNCNc1ccnnc1 conformer 2, 3.38 kJ/mol
N -2.25 1.55 -1.10
N -2.12 0.95 0.19
C -1.69 -0.43 0.17
N -0.49 -0.69 -0.61
C 0.77 -0.50 -0.10
C 1.05 0.14 1.09
C 2.39 0.26 1.45
N 3.41 -0.19 0.73
N 3.14 -0.82 -0.43
C 1.89 -0.96 -0.82
H -3.17 1.32 -1.45
H -1.56 1.17 -1.73
H -1.47 1.53 0.70
H -1.55 -0.74 1.20
H -2.49 -1.02 -0.27
H -0.57 -1.36 -1.36
H 0.28 0.53 1.74
H 2.67 0.75 2.37
H 1.76 -1.48 -1.77

19
NNCNc1ccnnc1 conformer 3, 6.18 kJ/mol
N -0.88 0.80 -2.35
N -2.01 0.22 -1.73
C -1.82 -0.13 -0.34
N -0.65 -0.95 -0.06
C 0.47 -0.50 0.60
C 0.81 0.83 0.79
C 2.00 1.09 1.46
N 2.84 0.17 1.92
N 2.52 -1.12 1.73
C 1.40 -1.43 1.11
H -0.02 0.40 -1.99
H -0.89 1.79 -2.15
H -2.26 -0.60 -2.27
H -1.74 0.78 0.25
H -2.71 -0.67 -0.02
H -0.79 -1.94 -0.03
H 0.20 1.64 0.44
H 2.31 2.11 1.64
H 1.22 -2.50 1.00

19
NNCNc1ccnnc1 conformer 4, 8.67 kJ/mol
N -0.97 -0.48 2.52
N 0.41 -0.78 2.59
C 1.17 -0.36 1.43
N 0.66 -0.80 0.14
C 0.10 0.03 -0.80
C -0.03 -0.37 -2.13
C -0.63 0.52 -3.01
N -1.08 1.72 -2.68
N -0.96 2.11 -1.41
C -0.40 1.31 -0.51
H -1.31 -0.55 1.57
H -1.10 0.47 2.84
H 0.49 -1.78 2.71
H 1.22 0.73 1.43
H 2.19 -0.74 1.56
H 1.04 -1.66 -0.21
H 0.33 -1.33 -2.47
H -0.75 0.25 -4.05
H -0.37 1.71 0.49

NC/C=C/C=C\CCO:

1: H10-N1-C2-C3 60°; N1-C2-C3-C4 -2°; C3-C4-C5-C6 179°; C5-C6-C7-C8 96°; C6-C7-C8-O9 -64°, 0.00
2: H10-N1-C2-C3 -67°; N1-C2-C3-C4 123°; C3-C4-C5-C6 179°; C5-C6-C7-C8 98°; C6-C7-C8-O9 -64°, 0.63
3: H10-N1-C2-C3 62°; N1-C2-C3-C4 117°; C3-C4-C5-C6 -179°; C5-C6-C7-C8 -98°; C6-C7-C8-O9 64°, 1.00
4: H10-N1-C2-C3 -174°; N1-C2-C3-C4 8°; C3-C4-C5-C6 -178°; C5-C6-C7-C8 83°; C6-C7-C8-O9 59°, 7.31
5: H10-N1-C2-C3 59°; N1-C2-C3-C4 1°; C3-C4-C5-C6 -179°; C5-C6-C7-C8 85°; C6-C7-C8-O9 57°, 7.37

NC/C=C\C=C/CCO:

1: H10-N1-C2-C3 -66°; N1-C2-C3-C4 133°; C3-C4-C5-C6 177°; C5-C6-C7-C8 98°; C6-C7-C8-O9 -64°, 0.00
2: H10-N1-C2-C3 -66°; N1-C2-C3-C4 124°; C3-C4-C5-C6 177°; C5-C6-C7-C8 -85°; C6-C7-C8-O9 -59°, 5.57
3: H10-N1-C2-C3 66°; N1-C2-C3-C4 -125°; C3-C4-C5-C6 -180°; C5-C6-C7-C8 117°; C6-C7-C8-O9 62°, 6.82
4: H10-N1-C2-C3 -66°; N1-C2-C3-C4 127°; C3-C4-C5-C6 178°; C5-C6-C7-C8 103°; C6-C7-C8-O9 180°, 6.92
5: H10-N1-C2-C3 54°; N1-C2-C3-C4 -111°; C3-C4-C5-C6 -180°; C5-C6-C7-C8 108°; C6-C7-C8-O9 174°, 6.93